Isomers of C11H18O2 (calculated, isolated molecules, 298.15 K, machine-learned potential, ±1 kJ/mol)

| isomer | enthalpy above the lowest of these (kJ/mol) |
| --- | --- |
| O=C(O)[C@@]12CCCCC[C@H]1CCC2 | 2 |
| O=C(O)[C@@]12CCCCC[C@@H]1CCC2 | 0 |